Calculated positions (Å), relaxed molecules. Atoms in the order of the SMILES, hydrogens last

**CO/C=C\O**

atom x y z
C1 1.092 -1.357 0.096
O2 0.340 -0.359 -0.573
C3 -0.747 0.069 0.147
C4 -1.119 1.345 0.053
O5 -0.451 2.268 -0.689
H6 1.501 -0.972 1.031
H7 0.470 -2.229 0.308
H8 1.900 -1.645 -0.567
H9 -1.291 -0.660 0.730
H10 -1.995 1.727 0.548
H11 0.301 1.814 -1.086

Double bond: C3=C4

C3=C4 Z: O2 and O5 on the same side

**O=[N+]([O-])c1ccc(-c2ccc(CCO)cc2)cc1**

atom x y z
O1 0.850 -1.922 -6.182
N2 0.995 -0.808 -5.700
O3 1.386 0.172 -6.317
C4 0.676 -0.634 -4.279
C5 0.182 -1.714 -3.565
C6 -0.118 -1.540 -2.223
C7 0.077 -0.305 -1.595
C8 -0.236 -0.131 -0.161
C9 0.010 -1.160 0.754
C10 -0.280 -0.995 2.100
C11 -0.829 0.197 2.578
C12 -1.079 0.391 4.047
C13 0.188 0.839 4.771
O14 0.659 2.091 4.309
C15 -1.074 1.221 1.664
C16 -0.781 1.061 0.314
C17 0.579 0.760 -2.349
C18 0.879 0.606 -3.694
H19 0.031 -2.660 -4.062
H20 -0.532 -2.366 -1.661
H21 0.452 -2.086 0.412
H22 -0.075 -1.801 2.793
H23 -1.853 1.143 4.200
H24 -1.423 -0.543 4.495
H25 -0.018 0.970 5.832
H26 0.961 0.072 4.667
H27 0.861 2.004 3.375
H28 -1.512 2.147 2.011
H29 -1.005 1.862 -0.378
H30 0.759 1.714 -1.873
H31 1.275 1.417 -4.284

Double bond: O1=N2
Aromatic bonds: C4:C5, C4:C18, C5:C6, C6:C7, C7:C17, C8:C9, C8:C16, C9:C10, C10:C11, C11:C15, C15:C16, C17:C18

**ClC1CCC1**

atom x y z
Cl1 1.124 -2.344 -0.258
C2 0.450 -0.827 0.377
C3 -0.984 -0.453 -0.015
C4 -0.506 1.017 -0.048
C5 0.938 0.492 -0.230
H6 0.582 -0.853 1.455
H7 -1.204 -0.815 -1.018
H8 -1.784 -0.736 0.664
H9 -0.907 1.656 -0.830
H10 -0.638 1.504 0.916
H11 1.174 0.356 -1.283
H12 1.756 1.005 0.268

**NC(=O)/C=C/[C@@H]1C[C@H]1S**

atom x y z
N1 3.153 1.666 1.138
C2 1.848 1.331 1.335
O3 1.267 1.578 2.377
C4 1.199 0.662 0.178
C5 -0.080 0.287 0.259
C6 -0.825 -0.387 -0.808
C7 -2.301 -0.102 -0.959
C8 -1.859 -1.420 -0.408
S9 -2.130 -2.844 -1.435
H10 3.660 2.058 1.909
H11 3.652 1.375 0.319
H12 1.778 0.489 -0.721
H13 -0.601 0.496 1.188
H14 -0.285 -0.599 -1.719
H15 -2.747 0.601 -0.274
H16 -2.693 -0.088 -1.964
H17 -1.998 -1.575 0.652
H18 -1.039 -3.528 -1.067

Double bonds: C2=O3, C4=C5

C4=C5 E: C2 and C6 on opposite sides

**CS[C@H]1CC[C@H](C2CC2)CC1**

atom x y z
C1 1.887 0.347 4.016
S2 1.833 1.541 2.669
C3 1.205 0.488 1.335
C4 -0.247 0.071 1.535
C5 -0.736 -0.777 0.363
C6 -0.576 -0.048 -0.969
C7 -1.040 -0.897 -2.121
C8 -2.498 -0.941 -2.470
C9 -1.524 -0.238 -3.379
C10 0.872 0.400 -1.153
C11 1.365 1.241 0.019
H12 2.341 0.851 4.866
H13 0.892 0.012 4.298
H14 2.503 -0.507 3.744
H15 1.838 -0.406 1.308
H16 -0.362 -0.480 2.469
H17 -0.855 0.976 1.620
H18 -0.162 -1.710 0.325
H19 -1.781 -1.057 0.507
H20 -1.207 0.851 -0.940
H21 -0.491 -1.823 -2.248
H22 -2.922 -1.874 -2.808
H23 -3.165 -0.327 -1.882
H24 -1.544 0.843 -3.391
H25 -1.293 -0.698 -4.328
H26 1.504 -0.489 -1.252
H27 0.968 0.960 -2.086
H28 0.787 2.169 0.073
H29 2.409 1.524 -0.122

C6 [C@H]: H20, C7, C10 anticlockwise seen from C5

**CS[C@@H]1O[C@@H]1C1CCC1**

atom x y z
C1 -2.494 0.744 2.860
S2 -1.045 -0.055 2.143
C3 -0.557 1.266 1.071
O4 -1.258 1.446 -0.163
C5 0.107 1.002 -0.209
C6 0.368 -0.370 -0.732
C7 0.616 -0.539 -2.249
C8 1.689 -1.595 -1.902
C9 1.771 -0.974 -0.490
H10 -3.218 0.970 2.082
H11 -2.930 0.043 3.567
H12 -2.210 1.653 3.386
H13 -0.346 2.198 1.585
H14 0.795 1.767 -0.564
H15 -0.411 -1.050 -0.392
H16 -0.225 -0.835 -2.871
H17 1.072 0.360 -2.666
H18 1.258 -2.594 -1.865
H19 2.595 -1.618 -2.503
H20 1.896 -1.633 0.365
H21 2.528 -0.189 -0.451